## Conformers, computed (isolated molecules, atoms numbered as in the SMILES, hydrogens last, ±0.4 kJ/mol)

### CN[C@@]1(NC(C)=O)C[C@]2(S)O[C@@H]2C[C@]1(O)S(=O)(=O)NCCO

| conformer | shape | energy above the lowest (kJ/mol) |
| --- | --- | --- |
| 1 | C1-N2-C3-N4 21°; N2-C3-N4-C5 64°; C3-N4-C5-C6 179°; C8-C9-S10-H33 56°; C13-C14-O15-H37 165°; hydrogen bond N4-H···O17 2.04 Å; hydrogen bond O15-H···N2 2.07 Å | 0.00 |
| 2 | C1-N2-C3-N4 -65°; N2-C3-N4-C5 -61°; C3-N4-C5-C6 -176°; C8-C9-S10-H33 -178°; C13-C14-O15-H37 154°; hydrogen bond O15-H···O7 1.63 Å; hydrogen bond O22-H···O15 1.90 Å | 10.08 |
| 3 | C1-N2-C3-N4 -70°; N2-C3-N4-C5 175°; C3-N4-C5-C6 168°; C8-C9-S10-H33 62°; C13-C14-O15-H37 137°; hydrogen bond N2-H···O18 2.21 Å; hydrogen bond O15-H···N2 1.85 Å; hydrogen bond O22-H···O18 2.20 Å | 13.41 |
| 4 | C1-N2-C3-N4 -148°; N2-C3-N4-C5 63°; C3-N4-C5-C6 176°; C8-C9-S10-H33 -173°; C13-C14-O15-H37 86°; hydrogen bond N2-H···O7 2.20 Å; hydrogen bond O15-H···N2 1.97 Å | 21.39 |

### CN([C@@H]1CNCO1)[C@@H]1CCCCS1

| conformer | shape | energy above the lowest (kJ/mol) |
| --- | --- | --- |
| 1 | C1-N2-C3-C4 180°; C1-N2-C8-C9 60°; N2 on C8 equatorial | 0.00 |
| 2 | C1-N2-C3-C4 -178°; C1-N2-C8-C9 59° | 14.03 |
| 3 | C1-N2-C3-C4 179°; C1-N2-C8-C9 71° | 18.97 |
| 4 | C1-N2-C3-C4 68°; C1-N2-C8-C9 59° | 21.49 |
| 5 | C1-N2-C3-C4 -77°; C1-N2-C8-C9 60° | 22.82 |

### N[C@@H]1C=CCC[C@@H]1c1ccc(Cl)cc1

| conformer | shape | energy above the lowest (kJ/mol) |
| --- | --- | --- |
| 1 | H15-N1-C2-C3 180°; C6-C7-C8-C9 157° | 0.00 |
| 2 | H15-N1-C2-C3 -40°; C6-C7-C8-C9 146° | 0.88 |
| 3 | H15-N1-C2-C3 68°; C6-C7-C8-C9 99° | 6.63 |

### COc1cccc(C[C@@H]2CO2)c1

| conformer | shape | energy above the lowest (kJ/mol) |
| --- | --- | --- |
| 1 | C1-O2-C3-C4 179°; C6-C7-C8-C9 114°; C7-C8-C9-C10 148° | 0.00 |
| 2 | C1-O2-C3-C4 0°; C6-C7-C8-C9 -72°; C7-C8-C9-C10 147° | 2.49 |
| 3 | C1-O2-C3-C4 -1°; C6-C7-C8-C9 -88°; C7-C8-C9-C10 -94° | 2.64 |
| 4 | C1-O2-C3-C4 1°; C6-C7-C8-C9 92°; C7-C8-C9-C10 -93° | 2.73 |
| 5 | C1-O2-C3-C4 180°; C6-C7-C8-C9 -86°; C7-C8-C9-C10 -92° | 3.05 |

### CC(C)(C)CC(=O)CCC(=O)O

| conformer | shape | energy above the lowest (kJ/mol) |
| --- | --- | --- |
| 1 | C1-C2-C5-C6 -59°; C2-C5-C6-O7 -7°; C5-C6-C8-C9 153°; C6-C8-C9-C10 -66°; C8-C9-C10-O11 -4° | 0.00 |
| 2 | C1-C2-C5-C6 60°; C2-C5-C6-O7 4°; C5-C6-C8-C9 -148°; C6-C8-C9-C10 65°; C8-C9-C10-O11 1° | 0.00 |
| 3 | C1-C2-C5-C6 175°; C2-C5-C6-O7 75°; C5-C6-C8-C9 176°; C6-C8-C9-C10 179°; C8-C9-C10-O11 1° | 4.65 |
| 4 | C1-C2-C5-C6 -179°; C2-C5-C6-O7 90°; C5-C6-C8-C9 -137°; C6-C8-C9-C10 65°; C8-C9-C10-O11 -2° | 5.21 |
| 5 | C1-C2-C5-C6 -180°; C2-C5-C6-O7 0°; C5-C6-C8-C9 -178°; C6-C8-C9-C10 -180°; C8-C9-C10-O11 3° | 5.50 |

### SC[C@@H](Br)CCl

| conformer | shape | energy above the lowest (kJ/mol) |
| --- | --- | --- |
| 1 | H7-S1-C2-C3 68°; S1-C2-C3-Br4 -68°; C2-C3-C5-Cl6 63° | 0.00 |
| 2 | H7-S1-C2-C3 -65°; S1-C2-C3-Br4 70°; C2-C3-C5-Cl6 66° | 2.33 |
| 3 | H7-S1-C2-C3 79°; S1-C2-C3-Br4 177°; C2-C3-C5-Cl6 -51° | 3.22 |
| 4 | H7-S1-C2-C3 77°; S1-C2-C3-Br4 67°; C2-C3-C5-Cl6 67° | 8.18 |
| 5 | H7-S1-C2-C3 64°; S1-C2-C3-Br4 -69°; C2-C3-C5-Cl6 168° | 9.56 |